## Calculated isomers (gas phase, 298.15 K)

### C8H10O4 (±0.9 kJ/mol)

isomer: relative enthalpy (kJ/mol)
C=C[C@@H]1C(=O)OC[C@@H]1OC(C)=O: 1.4
C=C[C@@H]1C(=O)OC[C@H]1OC(C)=O: 0.0

### C7H14N2O2S2 (±2 kJ/mol)

CN(C)[C@@]1(/C=N/O)CSCO[C@H]1S: 353.1
CN[C@@H]1SCSC[C@]1(/C=N/O)OC: 327.3
C=C[C@@]1(CC)CS[C@@H](S(N)(=O)=O)N1: 153.1
NS(=O)(=O)[C@@H]1CC[C@@H]2CSCN[C@H]21: 79.8
NS(=O)(=O)[C@@]12CCN[C@@H]1CCCS2: 79.4
CS[C@@H](CNC(C)=O)C(=O)NCS: 0.0

### C16H19NSi (±1.2 kJ/mol)

C[Si](C)(C)[C@H]1C=C[C@@H](c2ccc(C#N)cc2)C=C1: 2.2
C[Si](C)(C)[C@H]1C=C[C@H](c2ccc(C#N)cc2)C=C1: 0.0

### C7H15NO2S2 (±0.9 kJ/mol)

CS[C@@H]1CCC[C@@H](S(C)(=O)=O)N1: 4.7
CS[C@@H]1CCC[C@H](S(C)(=O)=O)N1: 0.0

### C15H30N2OS (±1.2 kJ/mol)

CC(C)(C)[C@@H]1CCC[C@H](S)[C@@H]2CCCN[C@@]2(CN)O1: 25.7
CC(C)(C)[C@@H]1CCC[C@@H](S)[C@H]2CCCN[C@]2(CN)O1: 25.3
CC(C)(C)[C@@H]1CCC[C@@H](S)[C@H]2CCCN[C@@]2(CN)O1: 17.5
CC(C)(C)[C@@H]1CCC[C@@H](S)[C@@H]2CCCN[C@@]2(CN)O1: 0.0

### C17H18S (±1.2 kJ/mol)

C=C[C@H](C[C@H](C=C)c1ccccc1)c1cccs1: 2.6
C=C[C@@H](C[C@H](C=C)c1cccs1)c1ccccc1: 0.0